Distorted molecules: calculated positions (Å) and forces (eV/Å, ±0.009); atoms in the order of the SMILES, hydrogens last

OC/N=C/B(O)O

Energy above the relaxed shape: 0.235 eV

atom	x (Å)	y (Å)	z (Å)	Fx (eV/Å)	Fy (eV/Å)	Fz (eV/Å)
O1	-0.196	-2.081	1.508	-0.018	0.031	-0.023
C2	-1.200	-1.226	1.020	-0.029	-0.028	0.040
N3	-0.778	-0.141	0.161	0.051	0.068	-0.057
C4	0.458	-0.009	-0.141	-0.159	0.069	-0.031
B5	0.812	1.195	-1.093	1.259	-0.323	0.022
O6	-0.100	2.035	-1.570	-4.291	-0.736	1.256
O7	2.102	1.400	-1.460	0.475	-0.257	0.114
H8	0.253	-1.647	2.237	0.002	0.002	0.004
H9	-1.876	-1.848	0.435	0.000	-0.004	0.002
H10	-1.772	-0.778	1.835	0.009	-0.006	-0.006
H11	1.203	-0.710	0.238	0.009	0.018	-0.016
H12	-1.017	1.687	-1.162	2.739	1.204	-1.346
H13	2.196	2.154	-2.046	-0.046	-0.038	0.042

CN(C)/C=N/OC(=O)CF

Energy above the relaxed shape: 4.855 eV

atom	x (Å)	y (Å)	z (Å)	Fx (eV/Å)	Fy (eV/Å)	Fz (eV/Å)
C1	-1.980	0.340	-0.180	-6.918	4.736	8.026
N2	-1.187	-0.395	-0.820	-5.154	-8.451	-11.165
C3	-1.928	-1.533	-1.698	-6.048	3.523	8.406
C4	-0.013	-0.729	-0.730	9.178	3.102	2.609
N5	0.691	0.139	0.014	-1.275	-1.725	-0.199
O6	1.990	-0.313	-0.015	3.105	1.775	1.433
C7	2.849	0.527	0.759	3.651	-3.240	-0.840
O8	4.084	0.226	0.687	-4.985	1.828	0.495
C9	2.168	1.536	1.734	-1.262	-0.178	-3.438
F10	3.114	2.160	2.436	0.433	0.225	0.745
H11	-1.523	1.251	0.110	0.383	1.238	-0.049
H12	-3.111	0.588	-0.417	2.538	-0.888	-0.857
H13	-2.145	-0.117	0.875	0.011	0.424	-0.816
H14	-1.478	-2.116	-2.314	3.886	-3.038	-3.734
H15	-2.413	-2.303	-0.745	1.245	2.056	-2.887
H16	-2.822	-1.043	-2.153	0.840	-0.402	0.312
H17	0.576	-1.367	-1.391	-0.799	-0.441	0.288
H18	1.478	0.871	2.369	0.626	1.623	-0.884
H19	1.677	2.353	0.940	0.545	-2.169	2.554